## Tautomers, calculated (isolated molecules, 298.15 K, ±3 kJ/mol)

tautomer A: tautomer B, ΔH (A to B) (kJ/mol), ΔG (A to B) (kJ/mol)
COc1ccc(NC(Br)=C(O)O)cc1: COc1ccc(NC(Br)C(=O)O)cc1, -94.6, -95.4
COc1ccc(N=C(Br)C(O)O)cc1: COc1ccc(NC(Br)C(=O)O)cc1, -87.3, -85.6